Conformers of CC[C@H]([SiH3])C(=O)O (calculated, isolated molecules, atoms numbered as in the SMILES, hydrogens last, machine-learned potential, ±0.4 kJ/mol)

conformer: shape | ΔE (kJ/mol)
1: C1-C2-C3-Si4 -170°; C2-C3-C5-O6 29°; C3-C5-O7-H17 -177° | 0.00
2: C1-C2-C3-Si4 -175°; C2-C3-C5-O6 -139°; C3-C5-O7-H17 178° | 3.78